## Geometry, calculated (isolated molecules, Å, at the energy minimum)

### C=Cc1cccc(NC(=O)CCC)c1, C12H15NO

29
C=Cc1cccc(NC(=O)CCC)c1 C12H15NO
C -3.546 -0.395 2.219
C -3.835 0.208 1.061
C -2.893 0.498 -0.028
C -3.345 1.215 -1.135
C -2.478 1.513 -2.181
C -1.159 1.096 -2.131
C -0.697 0.369 -1.027
N 0.651 -0.030 -1.051
C 1.349 -0.764 -0.131
O 0.881 -1.160 0.919
C 2.774 -1.082 -0.553
C 3.711 -1.191 0.642
C 3.898 0.141 1.354
C -1.560 0.072 0.021
H -2.549 -0.734 2.461
H -4.316 -0.559 2.958
H -4.854 0.531 0.885
H -4.376 1.539 -1.176
H -2.831 2.069 -3.038
H -0.484 1.323 -2.947
H 1.163 0.242 -1.872
H 3.138 -0.328 -1.255
H 2.735 -2.031 -1.092
H 4.673 -1.567 0.294
H 3.304 -1.927 1.334
H 4.585 0.043 2.192
H 4.302 0.894 0.677
H 2.948 0.507 1.744
H -1.186 -0.492 0.858

Rotational constants (GHz): 1.248, 0.351, 0.290

### C=Cc1cccc(NC(=O)CCl)c1, C10H10ClNO

23
C=Cc1cccc(NC(=O)CCl)c1 C10H10ClNO
C 2.347 -1.227 2.476
C 1.037 -1.151 2.734
C -0.003 -0.658 1.820
C -1.322 -0.606 2.268
C -2.332 -0.144 1.430
C -2.035 0.265 0.142
C -0.714 0.213 -0.315
N -0.487 0.637 -1.639
C 0.691 0.741 -2.294
O 1.790 0.475 -1.845
C 0.636 1.236 -3.732
Cl -0.977 1.638 -4.375
C 0.299 -0.245 0.517
H 2.770 -0.916 1.532
H 3.030 -1.607 3.221
H 0.679 -1.476 3.704
H -1.556 -0.927 3.274
H -3.353 -0.103 1.782
H -2.817 0.626 -0.513
H -1.302 0.911 -2.164
H 1.250 2.129 -3.800
H 1.060 0.463 -4.366
H 1.308 -0.276 0.144

Rotational constants (GHz): 1.395, 0.352, 0.282

### C=Cc1cccc(NC(=O)CN)c1, C10H12N2O

25
C=Cc1cccc(NC(=O)CN)c1 C10H12N2O
C -1.375 2.479 -2.787
C -1.295 1.175 -3.069
C -0.805 0.118 -2.173
C -0.775 -1.197 -2.639
C -0.316 -2.223 -1.820
C 0.117 -1.946 -0.535
C 0.092 -0.630 -0.059
N 0.548 -0.419 1.251
C 0.650 0.745 1.941
O 0.334 1.849 1.537
C 1.253 0.579 3.332
N 1.306 -0.810 3.781
C -0.369 0.398 -0.873
H -1.073 2.884 -1.831
H -1.750 3.176 -3.521
H -1.613 0.836 -4.048
H -1.113 -1.414 -3.644
H -0.294 -3.240 -2.185
H 0.477 -2.740 0.107
H 0.874 -1.221 1.773
H 0.696 1.247 3.989
H 2.268 0.970 3.265
H 0.465 -1.060 4.282
H 2.081 -0.956 4.410
H -0.379 1.402 -0.486

Rotational constants (GHz): 1.437, 0.466, 0.354

### C=Cc1cccc(NC(=O)CNC(C)=O)c1, C12H14N2O2

30
C=Cc1cccc(NC(=O)CNC(C)=O)c1 C12H14N2O2
C -0.334 4.271 0.158
C -0.053 3.874 -1.087
C -0.007 2.490 -1.577
C 0.365 2.252 -2.903
C 0.424 0.955 -3.394
C 0.115 -0.134 -2.589
C -0.259 0.097 -1.263
N -0.597 -0.930 -0.365
C -0.512 -2.274 -0.548
O -0.189 -2.840 -1.577
C -0.870 -3.061 0.712
N 0.107 -2.904 1.774
C 0.093 -1.840 2.609
C 1.155 -1.812 3.674
O -0.738 -0.945 2.500
C -0.319 1.398 -0.768
H -0.338 5.321 0.410
H -0.564 3.574 0.952
H 0.173 4.629 -1.831
H 0.608 3.089 -3.544
H 0.712 0.784 -4.421
H 0.158 -1.142 -2.967
H -0.843 -0.643 0.577
H -0.921 -4.109 0.433
H -1.837 -2.736 1.095
H 0.854 -3.570 1.846
H 0.672 -1.681 4.638
H 1.794 -0.949 3.500
H 1.764 -2.713 3.693
H -0.614 1.549 0.263

Rotational constants (GHz): 0.775, 0.315, 0.237